Computed vibrations of C=C[C@@H](Br)S/C=C\C(N)=O, C6H8BrNOS (gas phase, harmonic):

Harmonic vibrations (cm^-1): 36, 54, 77, 98, 101, 145, 158, 235, 247, 312, 335, 355, 383, 512, 550, 571, 676, 686, 714, 757, 799, 822, 928, 947, 948, 963, 1009, 1090, 1152, 1176, 1206, 1244, 1318, 1320, 1430, 1458, 1625, 1626, 1685, 1737, 3119, 3150, 3173, 3175, 3192, 3247, 3614, 3753
Zero-point energy: 3.590 eV
Entropy at 298.15 K (vibrations below 60 cm^-1 counted as 60): 466.9 J/(mol K)
Rotational constants (GHz): 1.530, 0.380, 0.320